**Calculated heats of reaction (isolated molecules, 298.15 K, from a machine-learned potential, ±0.5 kcal/mol)**

reaction: type, ΔH (kcal/mol), ΔG (kcal/mol)
CC(S)CC1CC1 + ClCl (chlorine) -> CC(S)C(Cl)C1CC1 + Cl (hydrogen chloride): chlorination of a saturated carbon, -31.5, -30.6
CC(S)CC1CC1 + [H][H] (hydrogen) -> CC(C)CC(C)S: opening of the three-membered ring with hydrogen, -37.3, -29.2
CC(S)CC1CC1 + ClCl (chlorine) -> CC(S)(Cl)CC1CC1 + Cl (hydrogen chloride): chlorination of a saturated carbon, -30.4, -29.1
CC(S)CC1CC1 + [H][H] (hydrogen) -> CCCCC(C)S: opening of the three-membered ring with hydrogen, -35.8, -28.3
CC(S)CC1CC1 + C (methane) -> CCC1CC1 (ethylcyclopropane) + CCS: exchange of groups with methane, 5.0, 2.9